# Computed reaction thermochemistry (gas phase, 298.15 K, machine-learned potential, ±2 kJ/mol)

reaction	reaction enthalpy (kJ/mol)	Gibbs energy of reaction (kJ/mol)
O=C(O)C1CCN1 → C1CNC1 + carbon dioxide (O=C=O)	-12.7	-57.8
O=C(O)C1CCN1 + methane (C) → CC1CCN1 + formic acid (O=CO)	37.1	28.2
O=C(O)CC1CCN1 + methane (C) → acetic acid (CC(=O)O) + CC1CCN1	19.0	5.1
O=C(O)CC1CCN1 → CC1CCN1 + carbon dioxide (O=C=O)	-19.0	-66.4
O=CC1CCN1 + chlorine (ClCl) → O=CC1NCC1Cl + hydrogen chloride (Cl)	-122.9	-120.4
O=CC1CCN1 + methylamine (CN) → CN=CC1CCN1 + water (O)	-19.9	-15.5
OC1CCN1 + chlorine (ClCl) → OC1(Cl)CCN1 + hydrogen chloride (Cl)	-143.7	-142.2
OC1CCN1 → O=C1CCN1 + hydrogen ([H][H])	2.3	-36.4
OCC1CCN1 + methane (C) → CC1CCN1 + methanol (CO)	34.5	24.7
OCC1CCN1 → C=C1CCN1 + water (O)	27.9	-20.1
OCCC1CCN1 → O=CCC1CCN1 + hydrogen ([H][H])	78.1	39.1
OCCC1CCN1 + methane (C) → CC1CCN1 + ethanol (CCO)	23.6	11.9
SC1CCN1 + chlorine (ClCl) → SC1NCC1Cl + hydrogen chloride (Cl)	-125.7	-124.1
SC1CCN1 + chlorine (ClCl) → SC1CC(Cl)N1 + hydrogen chloride (Cl)	-143.8	-141.8
[SiH3]C1CCN1 + chlorine (ClCl) → [SiH3]C1CC(Cl)N1 + hydrogen chloride (Cl)	-142.2	-140.7
[SiH3]C1CCN1 + chlorine (ClCl) → [SiH3]C1NCC1Cl + hydrogen chloride (Cl)	-128.7	-127.3
c1csc(C2CCN2)c1 + chlorine (ClCl) → Clc1ccc(C2CCN2)s1 + hydrogen chloride (Cl)	-108.2	-106.7
c1csc(C2CCN2)c1 + chlorine (ClCl) → ClC1(c2cccs2)CCN1 + hydrogen chloride (Cl)	-141.9	-138.1
C1CC(C2CC2)O1 + hydrogen ([H][H]) → CC(C)C1CCO1	-159.9	-126.4
C1CC(C2CC2)O1 + chlorine (ClCl) → ClC1CC(C2CC2)O1 + hydrogen chloride (Cl)	-145.1	-142.5
C1COC1 + chlorine (ClCl) → ClC1CCO1 + hydrogen chloride (Cl)	-145.1	-142.9
C1COC1 + chlorine (ClCl) → ClC1COC1 + hydrogen chloride (Cl)	-125.2	-122.9
CC(=O)C1CCO1 + methylamine (CN) → CN=C(C)C1CCO1 + water (O)	-6.3	-2.3
CC(=O)C1CCO1 + hydrogen ([H][H]) → CC(O)C1CCO1	-77.0	-36.0